Calculated bond dissociation enthalpies of CC(=O)OCC1CO1 (gas phase, 298.15 K, ±0.5 kcal/mol):

{"bond": "C-O", "radicals_formed": "CC([O])=O + [CH2]C1CO1", "bond_dissociation_enthalpy_kcal_per_mol": 85.6}
{"bond": "C-C", "radicals_formed": "[CH3] + O=[C]OCC1CO1", "bond_dissociation_enthalpy_kcal_per_mol": 94.7}
{"bond": "C-C", "radicals_formed": "[CH2]OC(C)=O + [CH]1CO1", "bond_dissociation_enthalpy_kcal_per_mol": 94.8}
{"bond": "C-H", "radicals_formed": "CC(=O)O[CH]C1CO1 + [H]", "bond_dissociation_enthalpy_kcal_per_mol": 95.9}
{"bond": "C-H", "radicals_formed": "[CH2]C(=O)OCC1CO1 + [H]", "bond_dissociation_enthalpy_kcal_per_mol": 98.7}
{"bond": "C-O", "radicals_formed": "C[C]=O + [O]CC1CO1", "bond_dissociation_enthalpy_kcal_per_mol": 100.2}
{"bond": "C-H", "radicals_formed": "CC(=O)OCC1[CH]O1 + [H]", "bond_dissociation_enthalpy_kcal_per_mol": 103.5}
{"bond": "C-H", "radicals_formed": "CC(=O)OC[C]1CO1 + [H]", "bond_dissociation_enthalpy_kcal_per_mol": 103.6}